**Geometry (calculated, gas phase, Å, at the energy minimum)**

33
C13H16N2O2
H 2.206 3.098 0.664
H 0.092 0.861 -1.474
H -0.034 -6.483 -2.846
C 1.295 3.545 1.062
C -0.068 0.972 1.932
H 1.273 3.366 2.136
H -0.175 -0.715 3.267
C 0.035 0.541 -0.444
N -0.009 -1.949 -0.913
C -0.093 -1.288 1.191
H -1.176 4.689 0.781
H -0.735 2.945 -1.660
O -0.095 -4.305 -0.419
H -0.982 -6.549 -1.336
O 0.033 -3.932 -2.653
C -0.037 -4.690 -1.723
H 0.170 4.393 -1.228
C -0.119 -0.375 2.243
C -0.017 -0.813 -0.124
C 0.008 1.453 0.604
C 0.137 3.309 -1.116
H -0.089 1.687 2.743
H -1.287 3.437 2.019
H 1.034 2.898 -1.579
H -2.096 3.210 0.468
C -1.202 3.611 0.947
C -0.072 -6.182 -1.806
H 0.772 -6.595 -1.258
N -0.130 -2.677 1.211
H 0.041 -2.048 -1.912
C -0.078 -2.995 -0.043
C 0.059 2.960 0.368
H 1.340 4.623 0.900
SMILES: CC(=O)Oc1nc2ccc(C(C)(C)C)cc2[nH]1